Conformers (computed, gas phase, atoms numbered as in the SMILES, hydrogens last, from a machine-learned potential, ±0.4 kJ/mol)

COC/C=C\[C@@H]1C[C@@H]1c1cccs1

| conformer | shape | energy above the lowest (kJ/mol) |
| --- | --- | --- |
| 1 | C1-O2-C3-C4 71°; O2-C3-C4-C5 -114°; C4-C5-C6-C7 -150°; C7-C8-C9-C10 26° | 0.0 |
| 2 | C1-O2-C3-C4 -70°; O2-C3-C4-C5 124°; C4-C5-C6-C7 -147°; C7-C8-C9-C10 30° | 1.8 |
| 3 | C1-O2-C3-C4 -67°; O2-C3-C4-C5 -34°; C4-C5-C6-C7 -152°; C7-C8-C9-C10 26° | 2.4 |
| 4 | C1-O2-C3-C4 178°; O2-C3-C4-C5 141°; C4-C5-C6-C7 -146°; C7-C8-C9-C10 27° | 3.6 |
| 5 | C1-O2-C3-C4 72°; O2-C3-C4-C5 -134°; C4-C5-C6-C7 164°; C7-C8-C9-C10 -25° | 5.7 |

COC/C=C\[C@@H]1C[C@H]1c1cccs1

| conformer | shape | energy above the lowest (kJ/mol) |
| --- | --- | --- |
| 1 | C1-O2-C3-C4 -65°; O2-C3-C4-C5 -43°; C4-C5-C6-C7 -163°; C7-C8-C9-C10 89° | 0.0 |
| 2 | C1-O2-C3-C4 -72°; O2-C3-C4-C5 123°; C4-C5-C6-C7 -152°; C7-C8-C9-C10 -29° | 0.2 |
| 3 | C1-O2-C3-C4 72°; O2-C3-C4-C5 -106°; C4-C5-C6-C7 -154°; C7-C8-C9-C10 67° | 1.6 |
| 4 | C1-O2-C3-C4 -177°; O2-C3-C4-C5 -100°; C4-C5-C6-C7 114°; C7-C8-C9-C10 -22° | 3.5 |
| 5 | C1-O2-C3-C4 -178°; O2-C3-C4-C5 -97°; C4-C5-C6-C7 -149°; C7-C8-C9-C10 167° | 4.5 |